Molecules relaxed and distorted: calculated positions (pm); atoms in the order of the SMILES, hydrogens last

# C=C[C@H](Cc1ccccc1)O/C=C\C(F)(F)F

Relaxed:
Positions:
C1 -265.4 -236.2 -52.5
C2 -264.0 -111.1 -7.3
C3 -139.8 -31.1 18.3
C4 -127.3 87.1 -77.4
C5 -15.3 180.1 -39.6
C6 -41.6 294.8 35.4
C7 61.5 379.6 74.5
C8 192.6 350.4 38.7
C9 219.8 236.3 -36.1
C10 116.6 151.7 -75.0
O11 -22.5 -110.4 0.3
C12 13.7 -186.8 104.5
C13 109.9 -278.6 94.8
C14 181.1 -306.5 -32.7
F15 98.5 -347.5 -130.4
F16 246.3 -199.6 -81.0
F17 272.0 -403.3 -15.6
H18 -174.0 -289.9 -73.5
H19 -359.0 -287.2 -70.2
H20 -357.0 -58.9 12.3
H21 -140.7 6.7 121.2
H22 -112.6 46.5 -177.5
H23 -222.2 140.9 -77.2
H24 -143.7 318.2 62.9
H25 39.3 468.2 132.1
H26 273.0 416.1 68.6
H27 321.5 212.9 -64.2
H28 138.3 62.6 -132.3
H29 -38.2 -169.2 198.1
H30 139.1 -335.9 181.1

1597 zJ higher:
Positions:
C1 -265.1 -238.4 -57.6
C2 -259.0 -109.9 -14.3
C3 -148.4 -41.8 28.2
C4 -136.3 79.2 -81.7
C5 -20.1 185.3 -46.5
C6 -45.3 283.0 29.1
C7 65.2 373.0 59.7
C8 198.8 361.3 33.3
C9 212.2 226.5 -34.3
C10 136.1 153.3 -80.2
O11 -42.2 -113.9 5.1
C12 24.5 -194.3 114.1
C13 101.9 -284.2 89.5
C14 186.5 -310.0 -37.3
F15 101.4 -345.3 -124.6
F16 249.1 -187.3 -77.7
F17 270.2 -400.2 -15.7
H18 -160.7 -277.4 -88.0
H19 -363.8 -290.0 -75.4
H20 -359.5 -55.3 15.3
H21 -138.7 15.9 123.7
H22 -106.1 53.8 -179.4
H23 -221.7 134.0 -69.4
H24 -134.8 321.1 63.6
H25 32.3 471.2 134.9
H26 263.9 405.8 59.1
H27 330.3 216.0 -69.1
H28 130.0 66.3 -143.6
H29 -43.2 -176.1 199.4
H30 137.8 -341.3 178.5

# O=CC[C@H](CB(O)O)CC(=O)O

959 zJ higher:
Positions:
O1 -11.0 112.2 244.7
C2 20.5 11.2 205.9
C3 96.9 5.4 82.4
C4 -5.3 -3.5 -38.7
C5 -69.1 116.4 -64.0
B6 6.8 240.8 -65.4
O7 20.4 311.9 54.0
O8 38.8 316.9 -185.9
C9 -89.8 -139.5 -33.1
C10 8.8 -264.5 -47.3
O11 82.6 -298.2 -124.9
O12 -7.7 -327.5 84.4
H13 -6.2 -87.6 249.3
H14 168.7 75.1 80.7
H15 170.2 -101.5 92.6
H16 75.1 -19.7 -137.2
H17 -146.7 98.7 -160.7
H18 -152.4 112.8 11.4
H19 20.6 271.7 127.1
H20 19.0 264.1 -247.4
H21 -161.4 -138.4 27.2
H22 -121.1 -144.2 -145.3
H23 50.9 -409.1 81.4

Relaxed:
Positions:
O1 -23.0 114.7 243.0
C2 17.4 8.5 200.6
C3 98.9 -4.5 75.1
C4 9.5 -13.1 -50.5
C5 -78.6 111.3 -69.6
B6 1.1 249.3 -69.9
O7 39.1 311.1 44.3
O8 37.6 311.7 -185.9
C9 -78.2 -139.2 -48.7
C10 5.7 -263.4 -38.8
O11 78.5 -304.6 -125.2
O12 -5.1 -323.6 81.8
H13 -8.4 -84.5 253.8
H14 163.8 82.7 67.0
H15 161.4 -93.6 81.7
H16 77.4 -22.1 -135.6
H17 -134.0 98.8 -163.0
H18 -153.9 113.8 9.8
H19 13.6 261.8 123.3
H20 7.5 265.6 -263.9
H21 -149.4 -135.4 33.7
H22 -134.0 -144.6 -142.1
H23 53.2 -400.6 79.0

# C=C[C@H](CCCO)C(=O)O

721 zJ higher:
Positions:
C1 176.4 87.8 -248.2
C2 82.8 -18.2 -208.4
C3 6.3 25.9 -69.7
C4 34.4 -95.6 32.7
C5 -26.6 -91.9 163.5
C6 15.9 45.4 253.0
O7 -18.0 161.4 193.7
C8 -138.7 37.6 -83.0
O9 -216.5 91.9 -15.8
O10 -185.6 -76.5 -171.1
H11 215.8 49.2 -352.2
H12 199.8 167.1 -200.5
H13 57.8 -95.0 -253.8
H14 50.3 107.9 -25.8
H15 145.7 -83.2 41.8
H16 35.9 -199.7 -16.4
H17 1.2 -166.9 219.5
H18 -124.5 -85.5 146.1
H19 -34.3 12.4 349.2
H20 130.4 29.3 273.6
H21 -97.8 162.5 156.3
H22 -277.1 -54.4 -175.3

Relaxed:
Positions:
C1 166.8 79.0 -255.9
C2 77.3 -4.5 -203.8
C3 10.9 18.7 -71.3
C4 48.2 -93.6 28.2
C5 -22.1 -88.7 163.5
C6 14.7 29.2 252.3
O7 -15.0 156.0 196.6
C8 -139.3 25.5 -81.8
O9 -210.1 97.9 -15.8
O10 -190.4 -63.1 -169.1
H11 215.0 57.9 -350.2
H12 193.9 170.7 -205.2
H13 51.0 -95.7 -256.1
H14 42.6 114.0 -29.8
H15 156.3 -88.4 42.6
H16 27.2 -189.5 -19.7
H17 3.0 -179.8 218.4
H18 -130.7 -90.8 150.1
H19 -35.1 17.4 349.0
H20 122.3 29.2 270.8
H21 -100.5 151.4 152.3
H22 -286.5 -53.1 -165.0

# ClCC1=C[C@H]2C=CC[C@@H]1C2

1387 zJ higher:
Positions:
Cl1 209.8 107.0 274.1
C2 195.1 -23.2 176.0
C3 96.3 7.3 67.1
C4 129.7 -18.2 -76.0
C5 13.9 51.6 -166.1
C6 -84.8 -67.4 -185.7
C7 -171.1 -127.9 -56.1
C8 -139.2 -26.7 73.6
C9 -25.0 70.8 68.5
C10 -59.6 152.0 -68.4
H11 129.8 -94.7 233.8
H12 285.7 -76.9 150.2
H13 213.6 -53.2 -111.4
H14 47.7 64.1 -271.4
H15 -76.1 -127.7 -259.9
H16 -208.9 -201.1 -76.6
H17 -121.6 -113.5 159.5
H18 -258.6 -0.1 85.5
H19 -48.7 131.4 165.5
H20 -171.1 191.8 -100.8
H21 17.7 228.2 -39.3

Relaxed:
Positions:
Cl1 223.8 102.2 278.2
C2 180.6 -36.2 171.2
C3 101.0 9.2 55.0
C4 132.7 -6.4 -74.1
C5 15.9 39.0 -160.1
C6 -80.5 -77.4 -172.1
C7 -152.1 -115.0 -65.7
C8 -142.8 -44.7 67.4
C9 -38.2 68.3 66.6
C10 -48.3 142.9 -67.0
H11 125.0 -105.2 234.4
H12 274.0 -82.2 140.6
H13 222.0 -54.1 -112.1
H14 44.7 77.9 -257.4
H15 -88.2 -131.1 -265.7
H16 -219.6 -199.4 -72.8
H17 -120.0 -117.7 145.7
H18 -240.8 -3.3 92.9
H19 -49.8 132.3 153.9
H20 -150.7 166.9 -95.4
H21 11.4 234.1 -64.0